# Computed vibrations (gas phase, harmonic)

## C=C/C=C(\O)C(=O)CCO, C7H10O3

Vibrational wavenumbers, cm⁻¹: 44, 83, 109, 138, 164, 178, 230, 276, 376, 402, 431, 452, 500, 518, 602, 640, 689, 713, 838, 857, 899, 931, 949, 985, 1028, 1058, 1072, 1106, 1170, 1212, 1232, 1268, 1314, 1343, 1377, 1402, 1433, 1440, 1452, 1470, 1512, 1651, 1684, 1711, 3034, 3046, 3094, 3111, 3149, 3188, 3203, 3247, 3677, 3812
Zero-point energy: 4.432 eV
Entropy at 298.15 K (vibrations below 60 cm^-1 counted as 60): 424.7 J/(mol K)
Rotational constants (GHz): 2.833, 0.626, 0.529

## CC(C)ON[C@@H]1C[C@@H](Nc2nnsn2)SC[C@@H]1F, C9H16FN5OS2

Vibrational wavenumbers, cm⁻¹: 20, 28, 37, 52, 71, 80, 122, 133, 169, 208, 214, 225, 234, 253, 266, 307, 335, 345, 368, 398, 414, 445, 470, 478, 493, 531, 551, 620, 629, 671, 701, 736, 755, 788, 836, 852, 868, 884, 900, 928, 939, 953, 964, 978, 1006, 1043, 1053, 1076, 1098, 1141, 1154, 1158, 1161, 1183, 1200, 1203, 1221, 1238, 1259, 1294, 1302, 1335, 1352, 1364, 1380, 1382, 1387, 1399, 1408, 1418, 1421, 1475, 1478, 1487, 1488, 1494, 1501, 1521, 1525, 1589, 3010, 3013, 3040, 3043, 3047, 3072, 3082, 3099, 3113, 3126, 3134, 3135, 3137, 3147, 3448, 3598
Zero-point energy: 7.358 eV
Entropy at 298.15 K (vibrations below 60 cm^-1 counted as 60): 578.2 J/(mol K)
Rotational constants (GHz): 0.460, 0.217, 0.164

## CC(C)ON[C@@H]1C[C@@H](Nc2nnsn2)SC[C@H]1F, C9H16FN5OS2

Vibrational wavenumbers, cm⁻¹: 26, 35, 44, 47, 61, 69, 106, 132, 184, 191, 204, 212, 253, 259, 292, 315, 338, 358, 370, 391, 424, 434, 482, 489, 512, 544, 546, 558, 609, 638, 688, 755, 760, 790, 822, 844, 857, 890, 910, 929, 932, 942, 959, 980, 1035, 1049, 1056, 1077, 1109, 1117, 1149, 1158, 1170, 1189, 1203, 1207, 1223, 1251, 1256, 1283, 1310, 1326, 1342, 1362, 1368, 1374, 1382, 1405, 1412, 1419, 1421, 1482, 1485, 1488, 1491, 1495, 1502, 1521, 1524, 1586, 2972, 3025, 3040, 3046, 3051, 3058, 3081, 3104, 3113, 3117, 3123, 3128, 3132, 3134, 3482, 3617
Zero-point energy: 7.354 eV
Entropy at 298.15 K (vibrations below 60 cm^-1 counted as 60): 582.0 J/(mol K)
Rotational constants (GHz): 0.564, 0.167, 0.142

## CC(C)ON[C@@H]1C[C@H](Nc2nnsn2)SC[C@@H]1F, C9H16FN5OS2

Vibrational wavenumbers, cm⁻¹: 19, 29, 43, 50, 60, 76, 106, 133, 166, 204, 218, 226, 240, 255, 272, 278, 302, 327, 363, 369, 436, 466, 471, 512, 538, 543, 554, 620, 631, 678, 692, 723, 753, 778, 834, 843, 850, 879, 899, 913, 931, 949, 957, 979, 1028, 1052, 1064, 1070, 1098, 1121, 1143, 1158, 1172, 1189, 1190, 1206, 1219, 1234, 1286, 1297, 1299, 1330, 1345, 1364, 1371, 1379, 1385, 1399, 1409, 1411, 1419, 1460, 1483, 1488, 1492, 1495, 1501, 1519, 1520, 1596, 3033, 3037, 3039, 3046, 3046, 3051, 3075, 3086, 3098, 3113, 3118, 3125, 3130, 3135, 3458, 3604
Zero-point energy: 7.349 eV
Entropy at 298.15 K (vibrations below 60 cm^-1 counted as 60): 583.2 J/(mol K)
Rotational constants (GHz): 0.481, 0.177, 0.139